Calculated bond strengths (isolated molecules, 298.15 K, ±2 kJ/mol)

CC(=O)NCC(=O)C(=O)CC(=O)O:

bond	radicals formed	bond dissociation enthalpy (kJ/mol)
C-C	methyl radical, [CH3] + O=[C]NCC(=O)C(=O)CC(=O)O	373
C-N	acetyl radical, C[C]=O + [NH]CC(=O)C(=O)CC(=O)O	405
C-N	CC([NH])=O + [CH2]C(=O)C(=O)CC(=O)O	371
C-C	[CH2]NC(C)=O + O=[C]C(=O)CC(=O)O	322
C-C	CC(=O)NC[C]=O + O=[C]CC(=O)O	320
C-C	CC(=O)NCC(=O)[C]=O + [CH2]C(=O)O	333
C-C	[CH2]C(=O)C(=O)CNC(C)=O + O=[C]O	351
C-O	CC(=O)NCC(=O)C(=O)C[C]=O + hydroxyl radical, [OH]	460
C-H	[CH2]C(=O)NCC(=O)C(=O)CC(=O)O + hydrogen atom, [H]	412
N-H	CC(=O)[N]CC(=O)C(=O)CC(=O)O + hydrogen atom, [H]	454
C-H	CC(=O)N[CH]C(=O)C(=O)CC(=O)O + hydrogen atom, [H]	326
C-H	CC(=O)NCC(=O)C(=O)[CH]C(=O)O + hydrogen atom, [H]	399
O-H	CC(=O)NCC(=O)C(=O)CC([O])=O + hydrogen atom, [H]	468

C[Si](C)(C)CCC#N:

bond	radicals formed	bond dissociation enthalpy (kJ/mol)
C-Si	methyl radical, [CH3] + C[Si](C)CCC#N	390
C-Si	C[Si](C)C + [CH2]CC#N	382
C-C	[CH2][Si](C)(C)C + [CH2]C#N	337
C-C	[CH2]C[Si](C)(C)C + [C]#N	496
C-H	[CH2][Si](C)(C)CCC#N + hydrogen atom, [H]	424
C-H	C[Si](C)(C)[CH]CC#N + hydrogen atom, [H]	410
C-H	C[Si](C)(C)C[CH]C#N + hydrogen atom, [H]	373